Conformers (calculated, gas phase, atoms numbered as in the SMILES, hydrogens last, ±0.4 kJ/mol)

CC#C[C@@](O)(C#N)Cc1ccc(OC)cc1

conformer: shape, ΔE (kJ/mol)
1: C3-C4-O5-H20 49°; C3-C4-C8-C9 -59°; C4-C8-C9-C10 92°; C11-C12-O13-C14 180°, 0.00
2: C3-C4-O5-H20 -173°; C3-C4-C8-C9 175°; C4-C8-C9-C10 -90°; C11-C12-O13-C14 -179°, 0.07
3: C3-C4-O5-H20 49°; C3-C4-C8-C9 -59°; C4-C8-C9-C10 -86°; C11-C12-O13-C14 -179°, 0.97
4: C3-C4-O5-H20 42°; C3-C4-C8-C9 54°; C4-C8-C9-C10 82°; C11-C12-O13-C14 0°, 2.04
5: C3-C4-O5-H20 -62°; C3-C4-C8-C9 64°; C4-C8-C9-C10 88°; C11-C12-O13-C14 0°, 2.05

CN[C@@H]([C@@H](O)OC)N(Cc1cc[nH]n1)[C@@H](C)[C@@H](C(=O)O)S(N)(=O)=O

1: C1-N2-C3-C4 87°; N2-C3-C4-O5 179°; C3-C4-O5-H31 40°; C3-C4-O6-C7 174°; N2-C3-N8-C9 -59°; hydrogen bond O5-H···O19 1.97 Å; hydrogen bond N22-H···O5 2.22 Å, 0.00
2: C1-N2-C3-C4 -67°; N2-C3-C4-O5 95°; C3-C4-O5-H31 -151°; C3-C4-O6-C7 172°; N2-C3-N8-C9 180°; hydrogen bond O20-H···N8 1.64 Å; hydrogen bond N22-H···O19 2.09 Å, 23.25
3: C1-N2-C3-C4 147°; N2-C3-C4-O5 -66°; C3-C4-O5-H31 -153°; C3-C4-O6-C7 174°; N2-C3-N8-C9 -58°; hydrogen bond N22-H···N14 1.92 Å, 33.82
4: C1-N2-C3-C4 82°; N2-C3-C4-O5 -169°; C3-C4-O5-H31 46°; C3-C4-O6-C7 -80°; N2-C3-N8-C9 -158°; hydrogen bond O20-H···N14 1.81 Å, 34.29
5: C1-N2-C3-C4 63°; N2-C3-C4-O5 -91°; C3-C4-O5-H31 53°; C3-C4-O6-C7 168°; N2-C3-N8-C9 -117°; hydrogen bond N22-H···O5 2.18 Å, 44.19

CN[C@@H]([C@@H](O)OC)N(Cc1cc[nH]n1)[C@H](C)[C@@H](C(=O)O)S(N)(=O)=O

1: C1-N2-C3-C4 -30°; N2-C3-C4-O5 -174°; C3-C4-O5-H31 -177°; C3-C4-O6-C7 -58°; N2-C3-N8-C9 146°; hydrogen bond N22-H···N2 1.99 Å, 0.00
2: C1-N2-C3-C4 -62°; N2-C3-C4-O5 -154°; C3-C4-O5-H31 -155°; C3-C4-O6-C7 179°; N2-C3-N8-C9 57°, 6.17
3: C1-N2-C3-C4 143°; N2-C3-C4-O5 36°; C3-C4-O5-H31 -156°; C3-C4-O6-C7 168°; N2-C3-N8-C9 149°; hydrogen bond O20-H···N8 1.76 Å, 11.23
4: C1-N2-C3-C4 -58°; N2-C3-C4-O5 -159°; C3-C4-O5-H31 57°; C3-C4-O6-C7 171°; N2-C3-N8-C9 58°, 11.85
5: C1-N2-C3-C4 103°; N2-C3-C4-O5 -176°; C3-C4-O5-H31 158°; C3-C4-O6-C7 105°; N2-C3-N8-C9 101°, 16.11